# Conformers, calculated (isolated molecules, atoms numbered as in the SMILES, hydrogens last, from a machine-learned potential, ±0.1 kcal/mol)

## CCCC(=O)COP(=O)(O)O

conformer  shape                                                                                                                      ΔE (kcal/mol)
1          C1-C2-C3-C4 -64°; C2-C3-C4-O5 -64°; C3-C4-C6-O7 -180°; C4-C6-O7-P8 67°; C6-O7-P8-O9 25°; hydrogen bond O11-H···O5 1.92 Å   0.00
2          C1-C2-C3-C4 68°; C2-C3-C4-O5 31°; C3-C4-C6-O7 -171°; C4-C6-O7-P8 -72°; C6-O7-P8-O9 -26°; hydrogen bond O11-H···O5 1.91 Å   0.31
3          C1-C2-C3-C4 70°; C2-C3-C4-O5 18°; C3-C4-C6-O7 -179°; C4-C6-O7-P8 69°; C6-O7-P8-O9 26°; hydrogen bond O11-H···O5 1.91 Å     0.53
4          C1-C2-C3-C4 179°; C2-C3-C4-O5 -3°; C3-C4-C6-O7 -175°; C4-C6-O7-P8 -72°; C6-O7-P8-O9 -26°; hydrogen bond O10-H···O5 1.92 Å  0.57
5          C1-C2-C3-C4 -179°; C2-C3-C4-O5 86°; C3-C4-C6-O7 167°; C4-C6-O7-P8 76°; C6-O7-P8-O9 27°; hydrogen bond O10-H···O5 1.90 Å    1.78

## CCCC(=O)CS

conformer  shape                                                                   ΔE (kcal/mol)
1          C1-C2-C3-C4 71°; C2-C3-C4-O5 17°; C3-C4-C6-S7 84°; C4-C6-S7-H17 60°     0.00
2          C1-C2-C3-C4 178°; C2-C3-C4-O5 -9°; C3-C4-C6-S7 -83°; C4-C6-S7-H17 -62°  0.26
3          C1-C2-C3-C4 -73°; C2-C3-C4-O5 -2°; C3-C4-C6-S7 83°; C4-C6-S7-H17 61°    0.51
4          C1-C2-C3-C4 70°; C2-C3-C4-O5 18°; C3-C4-C6-S7 -166°; C4-C6-S7-H17 -17°  0.53
5          C1-C2-C3-C4 65°; C2-C3-C4-O5 -98°; C3-C4-C6-S7 83°; C4-C6-S7-H17 60°    1.20

## CCCC(=O)Cc1ccc(C(F)(F)F)cc1

conformer  shape                                                                                      ΔE (kcal/mol)
1          C1-C2-C3-C4 70°; C2-C3-C4-O5 21°; C3-C4-C6-C7 80°; C4-C6-C7-C8 63°; C9-C10-C11-F12 83°     0.00
2          C1-C2-C3-C4 69°; C2-C3-C4-O5 23°; C3-C4-C6-C7 80°; C4-C6-C7-C8 -112°; C9-C10-C11-F12 -27°  0.01
3          C1-C2-C3-C4 68°; C2-C3-C4-O5 20°; C3-C4-C6-C7 76°; C4-C6-C7-C8 61°; C9-C10-C11-F12 -25°    0.05
4          C1-C2-C3-C4 180°; C2-C3-C4-O5 4°; C3-C4-C6-C7 80°; C4-C6-C7-C8 62°; C9-C10-C11-F12 10°     0.43

## CCCC(=O)Cc1ccc(Cl)cc1

conformer  shape                                                                 ΔE (kcal/mol)
1          C1-C2-C3-C4 69°; C2-C3-C4-O5 23°; C3-C4-C6-C7 79°; C4-C6-C7-C8 -115°  0.00
2          C1-C2-C3-C4 69°; C2-C3-C4-O5 20°; C3-C4-C6-C7 79°; C4-C6-C7-C8 62°    0.01
3          C1-C2-C3-C4 -180°; C2-C3-C4-O5 10°; C3-C4-C6-C7 79°; C4-C6-C7-C8 64°  0.38
4          C1-C2-C3-C4 -71°; C2-C3-C4-O5 -14°; C3-C4-C6-C7 62°; C4-C6-C7-C8 69°  0.65

## CN(C)CC(=O)CC(F)(F)F

conformer  shape                                                                   ΔE (kcal/mol)
1          C1-N2-C4-C5 -72°; N2-C4-C5-O6 136°; C4-C5-C7-C8 -75°; C5-C7-C8-F9 64°   0.00
2          C1-N2-C4-C5 -163°; N2-C4-C5-O6 -137°; C4-C5-C7-C8 70°; C5-C7-C8-F9 55°  0.01
3          C1-N2-C4-C5 -70°; N2-C4-C5-O6 138°; C4-C5-C7-C8 180°; C5-C7-C8-F9 62°   0.35

## CN(C)CC(=O)CC(N)=O

conformer  shape                                                                                                                      ΔE (kcal/mol)
1          C1-N2-C4-C5 171°; N2-C4-C5-O6 146°; C4-C5-C7-C8 136°; C5-C7-C8-N9 49°; C7-C8-N9-H21 -173°; hydrogen bond N9-H···O6 2.05 Å  0.00
2          C1-N2-C4-C5 165°; N2-C4-C5-O6 136°; C4-C5-C7-C8 -152°; C5-C7-C8-N9 -36°; C7-C8-N9-H21 19°; hydrogen bond N9-H···O6 1.99 Å  0.18
3          C1-N2-C4-C5 170°; N2-C4-C5-O6 139°; C4-C5-C7-C8 -56°; C5-C7-C8-N9 81°; C7-C8-N9-H21 -12°; hydrogen bond N9-H···N2 2.11 Å   0.18
4          C1-N2-C4-C5 157°; N2-C4-C5-O6 144°; C4-C5-C7-C8 -40°; C5-C7-C8-N9 150°; C7-C8-N9-H21 -176°                                 1.04
5          C1-N2-C4-C5 -65°; N2-C4-C5-O6 -3°; C4-C5-C7-C8 135°; C5-C7-C8-N9 47°; C7-C8-N9-H21 -173°; hydrogen bond N9-H···O6 2.04 Å   1.07